Relaxed molecules, computed positions (bohr). Atoms in the order of the SMILES, hydrogens last

# CC(=O)ONC(=S)NC(C)(C)C

Angles: C1–C2–O3 127°, C1–C2–O4 110°, O3–C2–O4 123°, C2–O4–N5 113°, O4–N5–C6 114°, N5–C6–S7 116°, N5–C6–N8 114°, S7–C6–N8 129°, C6–N8–C9 129°, N8–C9–C10 105°, N8–C9–C11 111°, N8–C9–C12 111°, C10–C9–C11 109°, C10–C9–C12 110°, C11–C9–C12 111°

26
CC(=O)ONC(=S)NC(C)(C)C
C -6.824 -2.206 2.878
C -4.464 -3.666 2.339
O -4.317 -5.755 1.478
O -2.392 -2.272 2.989
N -0.062 -3.557 2.495
C 1.416 -2.400 0.621
S 3.599 -4.194 -0.721
N 0.934 0.050 0.279
C 2.279 1.883 -1.334
C 0.893 4.379 -0.941
C 2.111 1.121 -4.107
C 5.019 2.157 -0.489
H -8.418 -3.491 2.885
H -6.670 -1.227 4.677
H -7.090 -0.800 1.400
H -0.476 -5.372 2.020
H -0.488 0.751 1.332
H 0.963 4.956 1.037
H -1.078 4.224 -1.525
H 1.782 5.850 -2.071
H 0.141 0.948 -4.687
H 3.006 2.573 -5.263
H 3.057 -0.670 -4.439
H 5.943 3.600 -1.633
H 6.034 0.385 -0.707
H 5.106 2.734 1.487

# N#Cc1ccc(C2CC2)cc1

Angles: N1–C2–C3 180°, C2–C3–C4 120°, C2–C3–C11 120°, C4–C3–C11 120°, C3–C4–C5 120°, C4–C5–C6 121°, C5–C6–C7 122°, C5–C6–C10 118°, C7–C6–C10 120°, C6–C7–C8 121°, C6–C7–C9 121°, C8–C7–C9 59°, C7–C8–C9 60°, C7–C9–C8 60°, C6–C10–C11 121°, C3–C11–C10 120°

20
N#Cc1ccc(C2CC2)cc1
N -7.737 -4.434 -3.652
C -5.913 -3.531 -2.844
C -3.656 -2.419 -1.839
C -3.659 0.100 -1.053
C -1.478 1.164 -0.075
C 0.746 -0.246 0.140
C 3.100 0.842 1.188
C 3.787 3.565 0.693
C 2.996 2.770 3.286
C 0.720 -2.760 -0.659
C -1.453 -3.849 -1.640
H -5.371 1.202 -1.210
H -1.515 3.118 0.525
H 4.665 -0.469 1.259
H 5.756 3.990 0.371
H 2.473 4.661 -0.420
H 4.421 2.653 4.739
H 1.144 3.322 3.936
H 2.423 -3.877 -0.502
H -1.453 -5.799 -2.248

# CC(=O)OC[C@@H](F)c1ccc(C#N)cc1

Angles: C1–C2–O3 126°, C1–C2–O4 111°, O3–C2–O4 123°, C2–O4–C5 115°, O4–C5–C6 112°, C5–C6–F7 108°, C5–C6–C8 111°, F7–C6–C8 110°, C6–C8–C9 119°, C6–C8–C15 121°, C9–C8–C15 120°, C8–C9–C10 120°, C9–C10–C11 120°, C10–C11–C12 120°, C10–C11–C14 120°, C12–C11–C14 120°, C11–C12–N13 180°, C11–C14–C15 120°, C8–C15–C14 120°

25
CC(=O)OC[C@@H](F)c1ccc(C#N)cc1
C 2.374 -7.675 3.956
C 1.232 -5.214 3.161
O 0.787 -3.446 4.528
O 0.749 -5.196 0.658
C -0.371 -2.919 -0.263
C 1.579 -0.855 -0.631
F 3.123 -1.534 -2.637
C 0.319 1.635 -1.155
C -0.843 2.911 0.840
C -2.083 5.178 0.418
C -2.166 6.181 -2.023
C -3.461 8.519 -2.472
N -4.518 10.402 -2.828
C -1.003 4.915 -4.020
C 0.236 2.643 -3.581
H 4.157 -7.952 2.967
H 2.682 -7.662 5.981
H 1.125 -9.222 3.433
H -1.825 -2.280 1.041
H -1.201 -3.398 -2.079
H 2.774 -0.712 1.040
H -0.762 2.127 2.728
H -2.981 6.176 1.952
H -1.072 5.712 -5.898
H 1.156 1.661 -5.115